Conformers of CN(C)[C@H](N)Cc1ccco1 (computed, gas phase, atoms numbered as in the SMILES, hydrogens last, machine-learned potential, ±0.4 kJ/mol):

conformer: shape | relative energy (kJ/mol)
- 1: C1-N2-C4-N5 -165°; N2-C4-N5-H19 -179°; N2-C4-C6-C7 -171°; C4-C6-C7-C8 -108° | 0.00
- 2: C1-N2-C4-N5 67°; N2-C4-N5-H19 65°; N2-C4-C6-C7 -166°; C4-C6-C7-C8 99° | 2.34
- 3: C1-N2-C4-N5 58°; N2-C4-N5-H19 -166°; N2-C4-C6-C7 -169°; C4-C6-C7-C8 -112° | 2.37
- 4: C1-N2-C4-N5 71°; N2-C4-N5-H19 176°; N2-C4-C6-C7 -60°; C4-C6-C7-C8 121° | 4.00
- 5: C1-N2-C4-N5 -165°; N2-C4-N5-H19 180°; N2-C4-C6-C7 -171°; C4-C6-C7-C8 43° | 6.50